**Tautomeric equilibria (calculated, gas phase, 298.15 K, ±0.5 kcal/mol)**

tautomer A: tautomer B | ΔH (A to B) (kcal/mol) | ΔG (A to B) (kcal/mol)
- CC=NC(=S)NCl: C=CNC(=S)NCl | -3.0 | -2.1
- C=CN=C(S)NCl: C=CNC(=S)NCl | -12.2 | -11.6
- CC=NC(S)=NCl: C=CNC(=S)NCl | -2.2 | -1.9
- C=CNC(S)=NCl: C=CNC(=S)NCl | -5.2 | -4.2
- CC=NC(S)=Nc1ccc(Cl)cc1: C=CNC(=S)Nc1ccc(Cl)cc1 | -7.0 | -6.5
- CC=NC(=S)Nc1ccc(Cl)cc1: C=CNC(=S)Nc1ccc(Cl)cc1 | 0.6 | 0.7
- C=CN=C(S)Nc1ccc(Cl)cc1: C=CNC(=S)Nc1ccc(Cl)cc1 | -10.0 | -9.7
- C=CNC(S)=Nc1ccc(Cl)cc1: C=CNC(=S)Nc1ccc(Cl)cc1 | -7.2 | -6.1